## Computed geometry and vibrations (gas phase, Å, at the energy minimum)

### CC(C)[C@H]1CCC[C@@H](C2CC2)C1, C12H22

Harmonic vibrations (cm^-1): 38, 65, 99, 116, 141, 191, 226, 245, 256, 284, 328, 370, 390, 406, 442, 454, 468, 521, 530, 777, 796, 826, 832, 868, 875, 888, 908, 927, 932, 953, 967, 976, 998, 1000, 1046, 1066, 1072, 1091, 1108, 1114, 1134, 1138, 1144, 1188, 1198, 1202, 1215, 1224, 1247, 1266, 1284, 1307, 1308, 1329, 1346, 1359, 1373, 1378, 1384, 1388, 1403, 1405, 1421, 1436, 1473, 1484, 1488, 1493, 1494, 1504, 1506, 1511, 1518, 1525, 2970, 2980, 2995, 3000, 3007, 3010, 3018, 3026, 3030, 3068, 3072, 3081, 3088, 3095, 3101, 3125, 3127, 3138, 3138, 3144, 3223, 3236
Zero-point energy: 833.4 kJ/mol
Entropy at 298.15 K (vibrations below 60 cm^-1 counted as 60): 464.5 J/(mol K)
Rotational constants (GHz): 1.553, 0.528, 0.414

34
CC(C)[C@H]1CCC[C@@H](C2CC2)C1 C12H22
H 1.5442 -2.4529 -0.4410
H 2.5525 0.0149 1.2038
C -0.0294 0.5111 0.3703
H 0.0957 0.4710 1.4601
H 3.5251 -1.7719 -0.1987
H 4.5428 -0.3418 -0.2864
H 3.4532 -0.7250 -1.6173
C 3.5562 -0.7363 -0.5297
H -2.6495 -1.7271 0.0915
C 2.4679 0.1181 0.1156
C -1.4469 0.0596 0.0235
H 2.5479 1.7413 -1.3132
H 0.9696 -0.2400 -1.3688
H -4.6873 1.1649 0.7326
H -2.3890 2.4955 -0.8698
H -1.5798 0.1662 -1.0616
H 3.7369 1.8653 -0.0186
H -4.0102 0.5896 -0.8564
H -1.5712 -1.5234 1.4643
C -2.4715 0.9342 0.6964
H -0.7162 -2.2181 -1.3803
H 2.0536 2.2586 0.2997
C 0.8185 -1.8191 0.0676
H -2.4385 0.9144 1.7797
C 2.7088 1.5820 -0.2444
C 1.0578 -0.3482 -0.2784
C -3.8299 1.0962 0.0810
C -1.6446 -1.4098 0.3771
H -3.0557 3.0856 0.7179
H 0.9770 -1.9541 1.1441
C -0.5898 -2.2769 -0.2946
C -2.8539 2.2442 0.0729
H 0.0802 1.5562 0.0797
H -0.7243 -3.3242 -0.0189

### C[Si](C)(C)c1cccc(CO)c1, C10H16OSi

Harmonic vibrations (cm^-1): 15, 30, 80, 96, 148, 158, 173, 183, 186, 193, 200, 239, 254, 302, 322, 372, 397, 442, 511, 616, 630, 676, 692, 702, 703, 718, 768, 769, 802, 852, 863, 866, 896, 927, 937, 992, 999, 1014, 1061, 1111, 1140, 1193, 1208, 1248, 1286, 1288, 1292, 1295, 1347, 1364, 1422, 1444, 1458, 1459, 1461, 1470, 1471, 1478, 1513, 1516, 1623, 1641, 3023, 3026, 3026, 3027, 3090, 3108, 3109, 3110, 3112, 3113, 3113, 3150, 3167, 3173, 3195, 3834
Zero-point energy: 615.4 kJ/mol
Entropy at 298.15 K (vibrations below 60 cm^-1 counted as 60): 504.1 J/(mol K)
Rotational constants (GHz): 1.247, 0.494, 0.405

28
C[Si](C)(C)c1cccc(CO)c1 C10H16OSi
H -3.5958 2.5131 -0.8008
H 1.5751 1.3264 1.6335
H 0.1530 3.3197 1.8389
H -3.9591 0.2882 -0.0331
H -0.5803 -2.8064 -0.1182
H 2.5070 -2.2423 -1.8724
H -1.9786 3.4624 0.5922
C 2.8108 -1.1128 1.1931
H -1.2731 -0.3959 -1.0818
Si 1.3300 -1.2308 0.0617
H -0.0005 -2.7062 1.5430
H -2.8398 1.7051 -2.1722
O -3.8424 0.4547 -0.9709
H 1.0452 -1.4054 -2.3953
C -1.3515 2.5850 0.4961
C -1.7527 1.5400 -0.3319
H 2.5107 -1.0329 2.2388
C 0.2688 0.3023 0.2583
H 0.8954 -3.6497 0.3495
C 1.8958 -1.3523 -1.7144
C -0.9395 0.4118 -0.4389
H 2.4895 -0.4806 -1.9927
C 0.6465 1.3737 1.0788
C -0.1529 2.5046 1.1975
H 3.4308 -2.0052 1.0934
C 0.3160 -2.7371 0.4997
C -3.0422 1.6206 -1.1051
H 3.4337 -0.2500 0.9532